Conformers (computed, isolated molecules, atoms numbered as in the SMILES, hydrogens last, machine-learned potential, ±0.4 kJ/mol)

COC/N=C(/CNC(C)=O)OC

conformer: shape, ΔE (kJ/mol)
- 1: C1-O2-C3-N4 67°; O2-C3-N4-C5 177°; N4-C5-C6-N7 1°; C5-C6-N7-C8 -179°; C6-N7-C8-C9 -179°, 0.0
- 2: C1-O2-C3-N4 -179°; O2-C3-N4-C5 179°; N4-C5-C6-N7 0°; C5-C6-N7-C8 177°; C6-N7-C8-C9 -179°, 5.9
- 3: C1-O2-C3-N4 -67°; O2-C3-N4-C5 -79°; N4-C5-C6-N7 -1°; C5-C6-N7-C8 -180°; C6-N7-C8-C9 -180°, 8.6
- 4: C1-O2-C3-N4 -66°; O2-C3-N4-C5 -170°; N4-C5-C6-N7 101°; C5-C6-N7-C8 125°; C6-N7-C8-C9 174°, 8.8
- 5: C1-O2-C3-N4 68°; O2-C3-N4-C5 171°; N4-C5-C6-N7 56°; C5-C6-N7-C8 86°; C6-N7-C8-C9 -172°, 10.3

CC(=O)Nc1ccc(C)c(C(C)=O)c1

- 1: C1-C2-N4-C5 178°; C2-N4-C5-C6 -177°; C8-C10-C11-C12 169°, 0.0
- 2: C1-C2-N4-C5 177°; C2-N4-C5-C6 3°; C8-C10-C11-C12 -173°, 3.6
- 3: C1-C2-N4-C5 -177°; C2-N4-C5-C6 -7°; C8-C10-C11-C12 30°, 8.2
- 4: C1-C2-N4-C5 -175°; C2-N4-C5-C6 167°; C8-C10-C11-C12 -42°, 15.0

Br[C@@H]1CCC[C@@H](/C=N\[C@H]2C[C@@H]3CCN[C@H]3N2)C1

- 1: C5-C6-C7-N8 -132°; C7-N8-C9-C10 78°; Br1 on C2 axial; C7 on C6 equatorial, 0.0
- 2: C5-C6-C7-N8 -94°; C7-N8-C9-C10 159°; Br1 on C2 equatorial; C7 on C6 axial, 1.7
- 3: C5-C6-C7-N8 -41°; C7-N8-C9-C10 -179°; Br1 on C2 equatorial; C7 on C6 axial, 11.5